## Conformers, computed (isolated molecules, atoms numbered as in the SMILES, hydrogens last, ±0.1 kcal/mol)

### C[C@@H](C(=O)O)c1ccc(Cl)cc1

conformer: shape | ΔE (kcal/mol)
1: C1-C2-C3-O4 29°; C2-C3-O5-H17 -177°; C1-C2-C6-C7 111° | 0.00
2: C1-C2-C3-O4 30°; C2-C3-O5-H17 -177°; C1-C2-C6-C7 118° | 0.01
3: C1-C2-C3-O4 -133°; C2-C3-O5-H17 178°; C1-C2-C6-C7 -56° | 1.11
4: C1-C2-C3-O4 -11°; C2-C3-O5-H17 -8°; C1-C2-C6-C7 110° | 3.98
5: C1-C2-C3-O4 -65°; C2-C3-O5-H17 4°; C1-C2-C6-C7 -34° | 4.86

### C[C@@H](C(=O)O)c1ccc(F)cc1

1: C1-C2-C3-O4 30°; C2-C3-O5-H17 -177°; C1-C2-C6-C7 112° | 0.00
2: C1-C2-C3-O4 -133°; C2-C3-O5-H17 178°; C1-C2-C6-C7 -56° | 1.10
3: C1-C2-C3-O4 -10°; C2-C3-O5-H17 -8°; C1-C2-C6-C7 -68° | 3.87

### C[C@@H](C(=O)O)c1ccc([N+](=O)[O-])cc1

1: C1-C2-C3-O4 29°; C2-C3-O5-H19 -177°; C1-C2-C6-C7 111°; C8-C9-N10-O11 -1° | 0.00
2: C1-C2-C3-O4 -133°; C2-C3-O5-H19 178°; C1-C2-C6-C7 -57°; C8-C9-N10-O11 -1° | 1.14
3: C1-C2-C3-O4 -5°; C2-C3-O5-H19 -6°; C1-C2-C6-C7 -70°; C8-C9-N10-O11 -180° | 4.69
4: C1-C2-C3-O4 -79°; C2-C3-O5-H19 7°; C1-C2-C6-C7 158°; C8-C9-N10-O11 -178° | 5.79

### C[C@@H](C(=O)O)c1cccs1

1: C1-C2-C3-O4 25°; C2-C3-O5-H15 -177°; C1-C2-C6-C7 124° | 0.00
2: C1-C2-C3-O4 30°; C2-C3-O5-H15 -176°; C1-C2-C6-C7 -65° | 0.06
3: C1-C2-C3-O4 -130°; C2-C3-O5-H15 178°; C1-C2-C6-C7 -60° | 0.99
4: C1-C2-C3-O4 -20°; C2-C3-O5-H15 -9°; C1-C2-C6-C7 135° | 2.59